Distorted molecules: computed positions (Å), relaxed positions (Å), forces (eV/Å, ±0.009) and work on the way back, half of force times distance (eV); atoms in the order of the SMILES, hydrogens last

N#CC(N)(C#N)Cc1ccccc1

atom x y z x0 y0 z0 Fx Fy Fz work
N1 -1.978 -1.251 3.692 -2.056 -1.309 3.790 -14.214 -10.677 18.011 1.747
C2 -1.406 -0.822 2.968 -1.406 -0.822 2.968 14.249 10.699 -18.070 0.000
C3 -0.591 -0.224 1.893 -0.591 -0.224 1.893 -0.069 -0.042 0.060 0.000
N4 0.790 -0.635 2.082 0.790 -0.635 2.082 -0.012 0.012 -0.015 0.000
C5 -0.771 1.251 1.946 -0.771 1.251 1.946 0.013 0.007 -0.016 0.000
N6 -0.866 2.403 1.958 -0.866 2.403 1.958 -0.002 -0.015 0.006 0.000
C7 -1.115 -0.757 0.535 -1.115 -0.757 0.535 0.046 0.035 0.030 0.000
C8 -0.294 -0.268 -0.626 -0.294 -0.268 -0.626 -0.011 -0.025 -0.010 0.000
C9 0.779 -1.027 -1.097 0.779 -1.027 -1.097 0.000 -0.017 0.009 0.000
C10 1.559 -0.568 -2.153 1.559 -0.568 -2.153 -0.015 -0.010 0.017 0.000
C11 1.271 0.654 -2.750 1.271 0.654 -2.750 0.019 -0.002 -0.011 0.000
C12 0.199 1.412 -2.292 0.199 1.412 -2.292 -0.007 0.029 -0.009 0.000
C13 -0.579 0.954 -1.236 -0.579 0.954 -1.236 -0.004 -0.011 0.010 0.000
H14 1.145 -0.296 2.966 1.145 -0.296 2.966 0.009 0.003 -0.002 0.000
H15 1.358 -0.241 1.341 1.358 -0.241 1.341 -0.001 -0.006 0.013 0.000
H16 -1.079 -1.843 0.602 -1.079 -1.843 0.602 0.003 0.005 -0.007 0.000
H17 -2.155 -0.451 0.432 -2.155 -0.451 0.432 -0.009 -0.005 -0.006 0.000
H18 0.996 -1.982 -0.637 0.996 -1.982 -0.637 0.000 0.020 -0.009 0.000
H19 2.385 -1.167 -2.511 2.385 -1.167 -2.511 0.000 0.002 -0.001 0.000
H20 1.875 1.011 -3.572 1.875 1.011 -3.572 0.001 0.002 -0.007 0.000
H21 -0.033 2.359 -2.757 -0.033 2.359 -2.757 0.005 -0.011 0.008 0.000
H22 -1.411 1.549 -0.883 -1.411 1.549 -0.883 -0.002 0.003 0.001 0.000

Sum of the work: 1.747 eV. Energy above the relaxed shape: 1.497 eV

COC(=O)[C@H]1C[C@@H]1/C=C\CCl

atom x y z x0 y0 z0 Fx Fy Fz work
C1 1.990 -1.609 3.063 2.024 -1.639 3.006 3.645 -1.332 -4.798 0.219
O2 1.009 -0.820 2.535 0.957 -0.799 2.552 -3.143 2.156 0.310 0.107
C3 1.144 -0.139 1.404 1.204 -0.171 1.392 6.664 -2.519 -1.813 0.251
O4 2.257 -0.289 0.735 2.231 -0.295 0.770 -4.403 1.007 2.197 0.093
C5 0.030 0.641 0.978 0.064 0.674 0.981 1.747 1.329 -1.196 0.050
C6 0.398 1.945 0.140 0.381 1.920 0.200 -2.956 -1.232 1.527 0.086
C7 -0.209 0.681 -0.474 -0.206 0.746 -0.517 -1.740 2.555 -0.500 0.091
C8 -1.626 0.837 -0.896 -1.611 0.798 -0.951 -0.189 -4.543 -6.206 0.258
C9 -2.261 0.200 -2.063 -2.151 0.167 -1.998 8.012 -0.028 3.779 0.564
C10 -1.405 -0.774 -2.960 -1.428 -0.736 -2.930 -7.006 2.379 -1.390 0.105
Cl11 -1.363 -0.004 -4.665 -1.367 -0.020 -4.579 0.044 -0.678 0.912 0.045
H12 2.190 -2.414 2.213 2.229 -2.418 2.277 0.022 1.234 1.905 0.059
H13 2.959 -1.059 3.163 2.926 -1.051 3.160 -0.902 -0.449 0.287 0.013
H14 1.641 -2.095 3.891 1.680 -2.067 3.940 -0.839 -0.771 2.187 0.026
H15 -0.759 0.727 1.630 -0.788 0.680 1.642 -1.721 0.047 1.218 0.031
H16 1.420 2.093 0.021 1.426 2.124 0.032 1.437 0.344 -0.219 0.008
H17 -0.295 2.780 0.401 -0.256 2.775 0.370 0.898 -0.732 -0.525 0.027
H18 0.476 0.243 -1.136 0.494 0.179 -1.111 0.596 -1.050 -0.455 0.033
H19 -2.325 1.351 -0.393 -2.261 1.422 -0.347 -1.808 2.141 2.366 0.073
H20 -3.236 0.356 -2.209 -3.202 0.318 -2.211 -3.478 0.441 -0.851 -0.067
H21 -0.475 -0.878 -2.690 -0.400 -0.917 -2.636 4.789 -0.472 1.540 0.230
H22 -1.944 -1.722 -3.040 -1.940 -1.687 -3.044 0.331 0.172 -0.275 0.004

Sum of the work: 2.307 eV. Energy above the relaxed shape: 2.373 eV